Computed conformers (gas phase, atoms numbered as in the SMILES, hydrogens last, machine-learned potential, ±0.4 kJ/mol)

**COC(=O)c1cccc(Br)c1S(=O)(=O)CC#CC1CCCCC1**

conformer,shape,energy above the lowest (kJ/mol)
1,C1-O2-C3-O4 -7°; O2-C3-C5-C6 65°; C9-C11-S12-O13 -148°; C11-S12-C15-C16 -56°; C17 on C18 equatorial,0.0
2,C1-O2-C3-O4 6°; O2-C3-C5-C6 -65°; C9-C11-S12-O13 148°; C11-S12-C15-C16 54°; C17 on C18 equatorial,0.5
3,C1-O2-C3-O4 -7°; O2-C3-C5-C6 67°; C9-C11-S12-O13 -18°; C11-S12-C15-C16 -54°; C17 on C18 equatorial,0.5
4,C1-O2-C3-O4 -10°; O2-C3-C5-C6 116°; C9-C11-S12-O13 152°; C11-S12-C15-C16 53°; C17 on C18 equatorial,3.6
5,C1-O2-C3-O4 7°; O2-C3-C5-C6 -67°; C9-C11-S12-O13 158°; C11-S12-C15-C16 177°; C17 on C18 equatorial,8.0

**Clc1ccc(CCC2CCC2)cc1**

conformer,shape,energy above the lowest (kJ/mol)
1,C4-C5-C6-C7 74°; C5-C6-C7-C8 64°; C6-C7-C8-C9 171°,0.0
2,C4-C5-C6-C7 89°; C5-C6-C7-C8 180°; C6-C7-C8-C9 174°,1.2
3,C4-C5-C6-C7 70°; C5-C6-C7-C8 64°; C6-C7-C8-C9 -75°,1.9
4,C4-C5-C6-C7 103°; C5-C6-C7-C8 -63°; C6-C7-C8-C9 -172°,4.0
5,C4-C5-C6-C7 -89°; C5-C6-C7-C8 180°; C6-C7-C8-C9 -174°,4.5

**C[C@@H]1C[C@@H](C(=O)CN(C)C)[C@@H](CCOC#Cc2ccccc2)[C@H]1N**

conformer,shape,energy above the lowest (kJ/mol)
1,C3-C4-C5-O6 38°; C4-C5-C7-N8 -170°; C5-C7-N8-C9 -68°; C4-C11-C12-C13 175°; C11-C12-C13-O14 175°; hydrogen bond N24-H···O6 2.15 Å,0.0
2,C3-C4-C5-O6 91°; C4-C5-C7-N8 148°; C5-C7-N8-C9 74°; C4-C11-C12-C13 -90°; C11-C12-C13-O14 58°; hydrogen bond N24-H···O6 2.11 Å,4.9
3,C3-C4-C5-O6 91°; C4-C5-C7-N8 -30°; C5-C7-N8-C9 -73°; C4-C11-C12-C13 -53°; C11-C12-C13-O14 -53°,6.4
4,C3-C4-C5-O6 55°; C4-C5-C7-N8 53°; C5-C7-N8-C9 72°; C4-C11-C12-C13 72°; C11-C12-C13-O14 -159°; hydrogen bond N24-H···O6 2.17 Å,7.4
5,C3-C4-C5-O6 69°; C4-C5-C7-N8 178°; C5-C7-N8-C9 -167°; C4-C11-C12-C13 -56°; C11-C12-C13-O14 -51°,8.2

**C[C@@H]1C[C@@H](C(=O)CN(C)C)[C@H](CCOC#Cc2ccccc2)[C@H]1N**

conformer,shape,energy above the lowest (kJ/mol)
1,C3-C4-C5-O6 15°; C4-C5-C7-N8 45°; C5-C7-N8-C9 69°; C4-C11-C12-C13 172°; C11-C12-C13-O14 -56°,0.0
2,C3-C4-C5-O6 12°; C4-C5-C7-N8 44°; C5-C7-N8-C9 -171°; C4-C11-C12-C13 -89°; C11-C12-C13-O14 57°,6.5
3,C3-C4-C5-O6 99°; C4-C5-C7-N8 170°; C5-C7-N8-C9 72°; C4-C11-C12-C13 -78°; C11-C12-C13-O14 62°,10.2
4,C3-C4-C5-O6 106°; C4-C5-C7-N8 103°; C5-C7-N8-C9 -163°; C4-C11-C12-C13 73°; C11-C12-C13-O14 -74°,12.4
5,C3-C4-C5-O6 23°; C4-C5-C7-N8 42°; C5-C7-N8-C9 -171°; C4-C11-C12-C13 75°; C11-C12-C13-O14 -168°,13.6